**Calculated reaction enthalpies from bond strengths (isolated molecules, 298.15 K, bond dissociation enthalpies in kJ/mol, from a machine-learned potential, ±2 kJ/mol)**

COc1ccc(C2C=C2)cc1 + C → COC + C1=CC1c1ccccc1: ΔH 52.7 kJ/mol
  broken: O-C in COc1ccc(C2C=C2)cc1 435.9, C-H in C 438.0
  formed: O-C in COC 349.5, C-H in C1=CC1c1ccccc1 471.7

CC(=O)CC(C)Cc1ccccc1 + N → CC(N)Cc1ccccc1 + CC(C)=O: ΔH 29.8 kJ/mol
  broken: C-C in CC(=O)CC(C)Cc1ccccc1 350.5, N-H in N 448.6
  formed: C-N in CC(N)Cc1ccccc1 366.1, C-H in CC(C)=O 403.2